**Bond dissociation enthalpy by substituent (computed, isolated molecules, 298.15 K, ±2 kJ/mol)**

substituent: molecule | product | bond dissociation enthalpy (kJ/mol)
- methylthio: CSCNC(=O)CCN | CS[CH]NC(=O)CCN + [H] | 381.0
- acetamido: CC(=O)NCNC(=O)CCN | CC(=O)N[CH]NC(=O)CCN + [H] | 378.7
- benzyl: NCCC(=O)NCCc1ccccc1 | NCCC(=O)N[CH]Cc1ccccc1 + [H] | 400.7
- hydroxy: NCCC(=O)NCO | NCCC(=O)N[CH]O + [H] | 384.1
- formyl: NCCC(=O)NCC=O | NCCC(=O)N[CH]C=O + [H] | 334.3
- aminomethyl: NCCNC(=O)CCN | NC[CH]NC(=O)CCN + [H] | 385.0
- acetyl: CC(=O)CNC(=O)CCN | CC(=O)[CH]NC(=O)CCN + [H] | 339.4
- amino: NCCC(=O)NCN | N[CH]NC(=O)CCN + [H] | 390.5

- H: C#Cc1cccc(C)c1 | C#Cc1cccc([CH2])c1 + [H] | 375.8
- fluoromethyl: C#Cc1cccc(CCF)c1 | C#Cc1cccc([CH]CF)c1 + [H] | 376.4
- carboxy: C#Cc1cccc(CC(=O)O)c1 | C#Cc1cccc([CH]C(=O)O)c1 + [H] | 352.4
- methoxymethyl: C#Cc1cccc(CCOC)c1 | C#Cc1cccc([CH]COC)c1 + [H] | 374.3
- carboxymethyl: C#Cc1cccc(CCC(=O)O)c1 | C#Cc1cccc([CH]CC(=O)O)c1 + [H] | 370.9
- hydroxymethyl: C#Cc1cccc(CCO)c1 | C#Cc1cccc([CH]CO)c1 + [H] | 376.7
- propargyl: C#CCCc1cccc(C#C)c1 | C#CC[CH]c1cccc(C#C)c1 + [H] | 375.1
- phenyl: C#Cc1cccc(Cc2ccccc2)c1 | C#Cc1cccc([CH]c2ccccc2)c1 + [H] | 347.9